Computed positions (Å), relaxed positions (Å), forces (eV/Å, ±0.009) and work on the way back, half of force times distance (eV), distorted molecules. Atoms in the order of the SMILES, hydrogens last

O=C1NC(=O)[C@@H](CF)[C@H]1S:

16
positions, relaxed positions, forces, work
O -2.645 0.773 0.717 -2.633 0.671 0.706 6.419 -0.943 0.725 0.083
C -1.335 0.548 0.794 -1.455 0.451 0.726 -8.585 0.652 -1.491 0.534
N -0.751 -0.334 1.629 -0.823 -0.459 1.562 -7.756 -2.619 3.089 0.339
C 0.441 -0.654 1.225 0.515 -0.659 1.294 2.673 4.699 0.394 0.101
O 1.188 -1.217 1.906 1.248 -1.406 1.888 3.863 -4.689 2.235 0.539
C 0.850 0.409 0.271 0.870 0.195 0.082 -9.928 -12.342 -4.423 1.639
C 1.158 -0.903 -1.102 1.141 -0.729 -1.086 -1.672 8.689 -2.307 0.752
F -0.013 -1.464 -1.365 0.000 -1.488 -1.331 -0.737 -1.075 0.067 0.009
C -0.287 1.152 -0.104 -0.349 1.122 -0.090 -3.331 -2.228 -0.603 0.132
S -0.814 1.429 -1.779 -0.842 1.628 -1.745 3.903 9.222 2.163 0.900
H -1.440 -1.044 2.332 -1.325 -0.996 2.250 2.848 2.934 -2.825 0.350
H 1.618 0.801 0.258 1.785 0.747 0.290 13.567 6.427 0.795 0.972
H 1.374 -0.003 -2.052 1.363 -0.164 -1.987 -0.252 -3.149 2.689 0.342
H 1.924 -1.506 -0.862 1.951 -1.414 -0.844 2.380 -2.311 0.892 -0.066
H -0.161 1.956 0.484 -0.148 2.066 0.421 0.210 4.480 0.711 0.225
H -1.309 0.487 -2.196 -1.297 0.432 -2.138 -3.602 -7.746 -2.110 0.130

Sum of the work: 6.982 eV. Energy above the relaxed shape: 7.370 eV

O=CN(Cc1ccncc1)C[N+](=O)[O-]:

23
positions, relaxed positions, forces, work
O -3.553 -0.355 1.272 -3.450 -0.389 1.285 1.522 0.098 0.456 0.080
C -2.388 -0.103 1.530 -2.314 -0.057 1.521 0.353 1.220 0.816 0.037
N -1.270 -0.445 0.712 -1.235 -0.394 0.743 -1.511 5.249 6.457 0.207
C 0.016 0.113 1.304 0.123 -0.098 1.163 3.452 -13.400 -18.594 2.909
C 1.072 0.605 0.145 0.901 0.652 0.110 -15.511 6.104 3.534 1.408
C 0.264 1.817 -0.515 0.341 1.724 -0.579 10.211 -2.496 -3.520 0.622
C 0.971 2.496 -1.523 1.111 2.391 -1.523 5.072 -12.573 8.291 1.015
N 2.400 2.073 -1.846 2.373 2.065 -1.818 -2.646 -1.306 1.698 0.065
C 2.855 0.991 -1.177 2.899 1.035 -1.154 -2.538 4.172 -0.963 0.025
C 2.229 0.349 -0.119 2.210 0.302 -0.193 9.101 -5.345 -0.591 0.061
C -1.595 -1.298 -0.238 -1.444 -1.263 -0.347 3.742 -0.872 -5.460 0.565
N -1.296 -2.815 0.133 -1.249 -2.727 0.034 -0.499 6.155 3.162 0.103
O -1.374 -3.423 -0.845 -1.346 -3.516 -0.888 0.174 -4.848 -2.715 0.286
O -0.964 -3.000 1.311 -1.008 -2.999 1.195 -0.229 -1.309 -1.442 0.088
H -2.032 0.527 2.476 -2.034 0.574 2.376 -0.905 -1.161 -1.691 0.058
H 0.088 0.401 2.106 0.056 0.503 2.071 0.087 6.161 14.707 0.055
H 0.633 -1.152 1.467 0.642 -1.022 1.425 -1.323 3.355 0.178 0.208
H -0.629 1.993 -0.239 -0.678 2.034 -0.393 -6.257 1.288 1.960 0.029
H 0.846 3.200 -2.039 0.696 3.228 -2.069 -3.047 10.318 -7.058 0.479
H 3.841 0.859 -1.244 3.920 0.777 -1.407 3.737 -0.878 -1.009 0.266
H 2.805 -0.533 0.390 2.691 -0.530 0.303 -1.095 1.771 -0.824 0.101
H -2.602 -1.125 -0.650 -2.469 -1.199 -0.696 0.392 -0.673 0.520 0.039
H -0.772 -1.089 -1.161 -0.739 -1.090 -1.156 -2.280 -1.029 2.090 -0.032

Sum of the work: 8.674 eV. Energy above the relaxed shape: 9.000 eV

CC(C)=[N+]=[N-]:

11
positions, relaxed positions, forces, work
C -1.208 0.504 -0.255 -1.285 0.480 -0.160 -1.000 -3.226 13.439 0.716
C 0.035 -0.345 0.013 -0.016 -0.257 0.134 -3.548 3.556 -1.388 0.163
C 1.268 0.277 -0.264 1.330 0.283 -0.240 5.415 -1.061 -1.650 0.145
N -0.104 -1.359 0.689 -0.083 -1.400 0.732 0.389 -10.112 6.264 0.346
N -0.081 -2.447 1.368 -0.142 -2.415 1.264 -0.319 6.774 -4.244 0.339
H -1.383 0.658 -1.112 -1.399 0.647 -1.233 -1.871 2.250 -11.965 0.726
H -2.226 -0.103 0.131 -2.151 -0.078 0.191 2.724 1.497 -0.802 0.097
H -1.226 1.478 0.334 -1.289 1.457 0.328 0.325 -1.208 -0.672 0.004
H 1.480 0.368 -1.372 1.401 0.438 -1.318 -0.726 0.525 0.989 0.074
H 2.108 -0.511 -0.061 2.122 -0.399 0.057 -1.163 1.619 0.302 0.100
H 1.480 1.235 0.253 1.510 1.245 0.244 -0.227 -0.615 -0.274 -0.005

Sum of the work: 2.705 eV. Energy above the relaxed shape: 2.620 eV

CC(=O)N/C=C/C(=O)CC(F)(F)F:

21
positions, relaxed positions, forces, work
C -1.078 -0.414 3.694 -1.256 -0.345 3.787 -2.147 -1.574 8.209 0.518
C -0.964 0.239 2.502 -1.007 0.202 2.408 0.157 2.210 -7.270 0.297
O -1.601 1.162 2.009 -1.609 1.149 1.954 -0.383 0.581 1.759 -0.051
N -0.214 -0.468 1.605 -0.033 -0.458 1.677 1.080 -0.179 -2.705 -0.001
C 0.404 -0.174 0.324 0.294 -0.080 0.394 -21.326 14.839 10.187 2.227
C 1.246 -0.704 -0.186 1.268 -0.657 -0.327 10.598 0.244 -16.182 1.263
C 1.593 -0.135 -1.735 1.617 -0.265 -1.691 2.541 -6.153 1.117 0.455
O 2.521 -0.846 -2.267 2.529 -0.813 -2.281 -3.350 3.567 1.211 0.037
C 0.695 0.855 -2.471 0.846 0.847 -2.396 5.839 3.332 0.752 0.456
C -0.461 0.351 -3.155 -0.364 0.335 -3.138 1.551 0.824 -4.562 0.030
F -1.279 -0.188 -2.311 -1.279 -0.186 -2.309 -1.293 -0.503 -0.725 -0.001
F -1.017 1.355 -3.995 -0.960 1.329 -3.806 -0.075 -1.551 2.351 0.240
F 0.065 -0.490 -4.129 -0.048 -0.609 -4.022 -1.608 -0.479 1.308 0.189
H -2.122 -0.701 3.733 -2.277 -0.717 3.828 -0.566 -0.501 -0.418 0.028
H -1.270 0.359 4.588 -1.169 0.468 4.502 1.358 -1.524 -1.655 0.057
H -0.573 -1.419 4.028 -0.572 -1.146 4.061 -0.218 2.476 -1.040 0.321
H 0.495 -0.909 2.015 0.461 -1.222 2.102 2.839 -3.007 2.822 0.545
H -0.294 0.821 -0.072 -0.323 0.728 0.030 2.252 -2.837 0.709 0.135
H 1.703 -1.409 0.139 1.863 -1.466 0.076 5.972 -8.498 3.154 0.621
H 1.636 1.291 -3.230 1.513 1.283 -3.134 -3.383 -0.895 1.735 0.295
H 0.416 1.647 -1.738 0.506 1.624 -1.715 0.160 -0.374 -0.756 0.003

Sum of the work: 7.665 eV. Energy above the relaxed shape: 7.506 eV

CC(C)(C)[C@H]1CC[C@H](CF)C1=O:

29
positions, relaxed positions, forces, work
C -0.522 1.791 -1.374 -0.400 1.809 -1.374 6.762 -0.613 2.221 0.407
C -0.130 1.673 0.255 -0.194 1.589 0.125 -5.174 -5.532 -5.910 0.782
C -1.398 1.960 0.880 -1.398 2.143 0.886 5.778 8.596 5.828 0.804
C 1.018 2.325 0.691 1.058 2.340 0.580 1.428 4.315 -4.818 0.328
C 0.008 0.138 0.413 -0.047 0.091 0.449 -0.016 -0.325 2.491 0.053
C -1.289 -0.857 0.256 -1.301 -0.784 0.328 -1.693 5.615 -1.310 0.168
C -0.763 -2.182 0.307 -0.757 -2.215 0.274 1.897 -3.372 -1.899 0.093
C 0.543 -2.000 -0.599 0.478 -2.099 -0.613 -1.398 -3.628 -1.770 0.237
C 1.615 -3.105 -0.517 1.562 -3.125 -0.404 -2.920 -0.959 3.660 0.294
F 1.878 -3.073 0.888 1.936 -3.136 0.936 0.782 -0.316 0.356 0.041
C 1.083 -0.611 -0.410 0.987 -0.676 -0.370 -14.176 -5.084 7.424 0.994
O 1.984 -0.327 -0.919 2.043 -0.265 -0.786 14.397 5.857 -7.299 0.121
H -0.503 2.772 -1.647 -0.541 2.872 -1.574 -0.302 3.041 -0.528 0.139
H 0.483 1.430 -1.838 0.464 1.472 -1.945 -1.810 0.270 0.236 0.010
H -1.302 1.340 -1.843 -1.286 1.287 -1.740 -2.375 -1.756 -0.379 0.008
H -1.243 2.096 2.014 -1.302 1.958 1.957 -0.858 -1.198 -1.207 0.142
H -1.432 3.182 0.734 -1.469 3.221 0.734 -0.155 -2.096 0.142 -0.038
H -2.268 1.786 0.552 -2.332 1.695 0.544 -6.206 -2.667 -2.383 0.329
H 0.998 3.416 0.393 0.951 3.405 0.363 0.011 -0.942 0.518 -0.003
H 1.215 2.244 1.632 1.201 2.231 1.657 0.601 -0.332 6.047 0.074
H 1.873 1.924 0.237 1.946 1.969 0.075 1.279 -0.557 -1.045 0.119
H 0.261 0.174 1.569 0.312 0.004 1.485 -0.113 -1.179 -1.894 0.177
H -1.970 -0.519 -0.723 -1.830 -0.554 -0.600 2.175 -1.241 1.952 0.294
H -1.992 -0.581 1.028 -1.995 -0.634 1.151 -0.089 -0.211 0.534 0.039
H -1.453 -2.952 -0.168 -1.483 -2.934 -0.102 0.870 0.819 0.774 0.020
H -0.436 -2.533 1.304 -0.453 -2.532 1.272 -0.378 0.372 -0.438 0.010
H 0.253 -2.144 -1.689 0.189 -2.132 -1.669 -0.230 0.905 0.905 0.022
H 1.223 -4.201 -0.600 1.218 -4.128 -0.654 0.731 2.132 -0.863 0.099
H 2.534 -2.850 -0.937 2.444 -2.871 -0.989 1.181 0.086 -1.344 -0.019

Sum of the work: 5.744 eV. Energy above the relaxed shape: 5.779 eV